Geometry, calculated (gas phase, Å, at the energy minimum)

24
C10H14
H -1.629 1.265 1.205
C 0.835 0.429 0.234
C 0.419 -0.962 -0.251
H -2.997 -0.382 -0.047
H -1.325 -2.230 -0.219
H 0.930 4.867 0.976
C -1.976 -0.170 -0.366
H -0.056 1.518 -1.383
H 0.821 0.451 1.328
C 2.107 -2.806 -0.452
C -1.558 1.213 0.115
H -1.088 -1.287 1.244
C 1.344 -2.005 0.291
H 2.756 -3.544 -0.003
C -0.111 1.516 -0.289
H 1.857 0.646 -0.078
C 0.636 3.915 0.610
H 2.099 -2.740 -1.532
C -1.030 -1.247 0.151
H 1.374 -2.096 1.374
H -1.977 -0.187 -1.460
C 0.302 2.837 0.185
H -2.218 1.982 -0.287
H 0.484 -0.980 -1.345
SMILES: C#C[C@@H]1CCC[C@H](C=C)C1

29
C12H16O
O 0.117 1.581 -2.245
H 1.632 -2.290 -0.081
C -0.451 -1.248 3.318
H 1.799 2.249 -1.260
H 1.831 0.351 0.316
C -2.560 -0.733 2.291
C 0.173 -1.165 2.079
H 0.320 2.183 -0.284
C 1.916 -0.717 -1.579
C -1.821 -1.032 3.428
C 0.890 1.664 -1.067
C 1.248 0.276 -0.605
H -0.857 3.386 -1.960
H -2.511 -0.422 0.167
H 3.000 -0.798 -1.558
C -1.931 -0.653 1.052
H 1.580 -0.532 -2.597
H 0.682 -2.625 -1.543
H -2.306 -1.097 4.392
H -0.646 -0.573 -1.180
C -0.559 -0.867 0.926
C 0.105 -0.754 -0.410
H 0.132 -1.483 4.198
H -0.850 2.716 -3.607
H -3.626 -0.563 2.365
C -0.258 2.856 -2.707
H 0.620 3.465 -2.945
H 1.240 -1.336 2.009
C 1.090 -1.839 -0.912
SMILES: COC[C@@H]1CC[C@H]1c1ccccc1

36
C15H14ClFN2O2S
C -2.190 0.524 -1.413
H -4.801 2.228 -2.722
C -1.350 -1.888 0.604
F 5.460 2.395 2.567
C 0.302 -1.561 2.638
H 0.568 -0.102 -3.271
C -2.559 1.167 -3.701
C 4.713 1.306 2.461
N 5.292 0.174 2.811
H 0.260 -0.785 3.398
H -0.907 0.844 -5.033
C -0.438 -0.668 0.461
C 0.780 -0.966 1.314
H 2.986 2.373 1.719
H -2.564 0.456 -0.401
H 4.963 -1.845 2.968
C -4.431 1.462 -2.042
H 1.431 -1.660 0.786
S -1.391 -2.196 2.367
C 3.422 1.430 2.003
C 2.724 0.226 1.927
C -3.029 1.054 -2.399
O -0.002 -0.400 -0.842
H -3.200 1.579 -4.469
H -2.359 -1.712 0.247
H -5.108 0.609 -2.102
O 1.461 0.279 1.493
H 0.956 -2.359 2.974
N 3.256 -0.941 2.268
H -4.481 1.853 -1.027
C 4.520 -0.899 2.691
C -1.267 0.752 -4.018
Cl -0.718 -3.259 -0.363
H -0.959 0.192 0.890
C -0.903 0.113 -1.738
C -0.436 0.224 -3.046
SMILES: Cc1cccc(O[C@@H]2[C@@H](Oc3cc(F)ncn3)CS[C@@H]2Cl)c1

35
C13H17NO3Si
H 1.410 0.616 -1.287
C 1.702 -0.251 0.713
H 0.576 -2.759 -0.934
H 2.432 -3.318 1.418
C -1.060 1.130 -1.228
H -2.720 0.073 -0.391
H -0.745 -3.356 0.059
H -1.305 -1.896 2.866
C 1.612 2.133 0.262
H 2.561 -0.742 0.247
O 2.737 0.174 2.892
N 2.157 1.907 1.506
H 2.228 -2.464 2.950
O -0.308 0.752 -0.142
C -0.587 1.918 -2.271
H 1.115 -3.764 2.500
H -4.241 0.644 -2.265
H 0.410 2.330 -2.245
H 2.503 2.647 2.095
C -1.445 2.225 -3.325
Si 0.573 -1.683 1.292
H -0.881 -1.782 -0.731
C -0.698 -1.065 2.503
C -2.377 0.675 -1.221
C 2.259 0.565 1.856
O 1.521 3.202 -0.285
C -3.220 0.999 -2.273
H -0.213 -0.610 3.368
H -1.358 -0.327 2.050
H -3.413 2.020 -4.156
C 1.694 -2.921 2.118
C 1.109 0.774 -0.251
H -1.079 2.841 -4.134
C -2.756 1.770 -3.336
C -0.194 -2.457 -0.222
SMILES: C[Si](C)(C)[C@@H]1C(=O)NC(=O)[C@@H]1Oc1ccccc1